One bond to hydrogen stretched or pressed, computed positions (bohr) and forces (hartree/bohr, ±0.00018). Atoms in the order of the SMILES, hydrogens last

molecule,bond,relaxed length (bohr),length (bohr),"force on H, away from its neighbour (hartree/bohr)",energy above the relaxed shape (hartree)
COC(=O)C/C=C/Oc1ccccc1,C1–H16,2.053,2.465,-0.0781,0.0197

# COC(=O)C/C=C/Oc1ccccc1

C1: at (-7.262, -7.301, -2.949); force (0.0539, -0.0294, -0.0259)
O2: at (-6.537, -4.787, -2.256); force (-0.0003, -0.0057, -0.0025)
C3: at (-4.658, -4.677, -0.551); force (0.0009, 0.0003, 0.0013)
O4: at (-3.631, -6.513, 0.307); force (0.0002, 0.0003, 0.0003)
C5: at (-4.094, -1.975, 0.175); force (0.0002, -0.0006, 0.0002)
C6: at (-1.514, -1.678, 1.279); force (-0.0004, -0.0001, -0.0001)
C7: at (0.152, -0.067, 0.316); force (0.0005, 0.0005, -0.0002)
O8: at (2.575, 0.059, 1.213); force (0.0000, -0.0002, 0.0002)
C9: at (3.768, 2.355, 1.057); force (-0.0001, 0.0000, -0.0003)
C10: at (6.391, 2.303, 0.882); force (-0.0003, 0.0004, 0.0000)
C11: at (7.719, 4.560, 0.760); force (0.0003, -0.0002, -0.0001)
C12: at (6.445, 6.864, 0.805); force (-0.0002, -0.0005, 0.0002)
C13: at (3.829, 6.888, 0.999); force (0.0000, 0.0000, -0.0002)
C14: at (2.470, 4.638, 1.135); force (0.0012, 0.0000, 0.0000)
H15: at (-8.751, -7.082, -4.337); force (0.0028, -0.0011, -0.0019)
H16: at (-5.340, -8.511, -3.908); force (-0.0614, 0.0376, 0.0303)
H17: at (-7.946, -8.322, -1.303); force (0.0039, -0.0019, -0.0012)
H18: at (-5.545, -1.447, 1.549); force (-0.0001, 0.0002, 0.0000)
H19: at (-4.366, -0.766, -1.466); force (-0.0001, 0.0002, -0.0003)
H20: at (-0.988, -2.855, 2.863); force (0.0000, -0.0001, 0.0001)
H21: at (-0.251, 1.151, -1.282); force (-0.0001, -0.0001, -0.0001)
H22: at (7.342, 0.497, 0.836); force (0.0000, -0.0001, 0.0000)
H23: at (9.756, 4.520, 0.614); force (-0.0002, 0.0000, 0.0001)
H24: at (7.486, 8.615, 0.701); force (0.0001, 0.0003, 0.0000)
H25: at (2.825, 8.665, 1.062); force (-0.0001, 0.0002, 0.0000)
H26: at (0.441, 4.663, 1.341); force (-0.0007, 0.0000, 0.0000)